Calculated positions (nm), a relaxed molecule. Atoms in the order of the SMILES, hydrogens last

CC(=O)CCOCc1ccc(C(F)(F)F)cc1

Bonds of each atom but hydrogen, with their lengths:
C1: C2 0.1505, H18 0.1091, H19 0.1090, H20 0.1085
C2: C1 0.1505, O3 0.1210, C4 0.1517
O3: C2 0.1210
C4: C2 0.1517, C5 0.1508, H21 0.1091, H22 0.1094
C5: C4 0.1508, O6 0.1417, H23 0.1092, H24 0.1096
O6: C5 0.1417, C7 0.1408
C7: O6 0.1408, C8 0.1511, H25 0.1096, H26 0.1090
C8: C7 0.1511, C9 0.1395, C17 0.1391
C9: C8 0.1395, C10 0.1387, H27 0.1083
C10: C9 0.1387, C11 0.1392, H28 0.1080
C11: C10 0.1392, C12 0.1498, C16 0.1388
C12: C11 0.1498, F13 0.1339, F14 0.1336, F15 0.1343
F13: C12 0.1339
F14: C12 0.1336
F15: C12 0.1343
C16: C11 0.1388, C17 0.1391, H29 0.1079
C17: C8 0.1391, C16 0.1391, H30 0.1081

Double bond: C2=O3
Aromatic bonds: C8:C9, C8:C17, C9:C10, C10:C11, C11:C16, C16:C17

Angles: C1–C2–O3 122°, C1–C2–C4 116°, O3–C2–C4 122°, C2–C4–C5 113°, C4–C5–O6 107°, C5–O6–C7 113°, O6–C7–C8 114°, C7–C8–C9 120°, C7–C8–C17 121°, C9–C8–C17 119°, C8–C9–C10 121°, C9–C10–C11 119°, C10–C11–C12 119°, C10–C11–C16 120°, C12–C11–C16 121°, C11–C12–F13 112°, C11–C12–F14 112°, C11–C12–F15 112°, F13–C12–F14 107°, F13–C12–F15 106°, F14–C12–F15 107°, C11–C16–C17 120°, C8–C17–C16 120°

atom x y z
C1 0.3703 0.2695 0.0890
C2 0.2694 0.1579 0.0908
O3 0.1564 0.1739 0.1310
C4 0.3179 0.0229 0.0413
C5 0.2058 -0.0655 -0.0072
O6 0.1560 -0.0076 -0.1265
C7 0.0511 -0.0819 -0.1840
C8 -0.0791 -0.0747 -0.1076
C9 -0.1747 -0.1747 -0.1252
C10 -0.2971 -0.1677 -0.0603
C11 -0.3238 -0.0604 0.0243
C12 -0.4540 -0.0567 0.0982
F13 -0.5561 -0.0971 0.0215
F14 -0.4836 0.0659 0.1424
F15 -0.4527 -0.1375 0.2055
C16 -0.2288 0.0390 0.0435
C17 -0.1068 0.0322 -0.0230
H18 0.3898 0.2974 -0.0147
H19 0.4649 0.2363 0.1317
H20 0.3322 0.3554 0.1433
H21 0.3917 0.0369 -0.0378
H22 0.3697 -0.0249 0.1250
H23 0.1273 -0.0720 0.0685
H24 0.2429 -0.1665 -0.0281
H25 0.0807 -0.1868 -0.1955
H26 0.0370 -0.0403 -0.2838
H27 -0.1535 -0.2585 -0.1904
H28 -0.3711 -0.2450 -0.0747
H29 -0.2497 0.1216 0.1097
H30 -0.0321 0.1086 -0.0069